**Calculated bond dissociation enthalpies (isolated molecules, 298.15 K, machine-learned potential, ±2 kJ/mol)**

**CCc1ccc2nc(N(C)C)[nH]c2c1**

bond: radicals formed | bond dissociation enthalpy (kJ/mol)
- C-N: CCc1ccc2nc([N]C)[nH]c2c1 + methyl radical ([CH3]) | 281.2
- C-C: methyl radical ([CH3]) + [CH2]c1ccc2nc(N(C)C)[nH]c2c1 | 319.7
- N-H: CCc1ccc2c(c1)[N]C(N(C)C)=N2 + hydrogen atom ([H]) | 343.1
- C-H: C[CH]c1ccc2nc(N(C)C)[nH]c2c1 + hydrogen atom ([H]) | 361.8
- C-H: [CH2]N(C)c1nc2ccc(CC)cc2[nH]1 + hydrogen atom ([H]) | 381.2
- C-H: [CH2]Cc1ccc2nc(N(C)C)[nH]c2c1 + hydrogen atom ([H]) | 425.0
- C-C: ethyl radical ([CH2]C) + CN(C)c1nc2cc[c]cc2[nH]1 | 427.5
- C-N: CCc1ccc2n[c][nH]c2c1 + C[N]C | 434.0
- C-H: CCc1[c]cc2nc(N(C)C)[nH]c2c1 + hydrogen atom ([H]) | 471.9
- C-H: CCc1[c]c2[nH]c(N(C)C)nc2cc1 + hydrogen atom ([H]) | 473.5
- C-H: CCc1c[c]c2nc(N(C)C)[nH]c2c1 + hydrogen atom ([H]) | 477.7

**CN(C(=O)C1CCS1)c1ccc2cnccc2c1**

- C-N: methyl radical ([CH3]) + O=C([N]c1ccc2cnccc2c1)C1CCS1 | 321.9
- C-C: CN([C]=O)c1ccc2cnccc2c1 + [CH]1CCS1 | 330.2
- C-N: C[N]c1ccc2cnccc2c1 + O=[C]C1CCS1 | 342.4
- C-H: CN(C(=O)[C]1CCS1)c1ccc2cnccc2c1 + hydrogen atom ([H]) | 355.4
- C-H: [CH2]N(C(=O)C1CCS1)c1ccc2cnccc2c1 + hydrogen atom ([H]) | 392.0
- C-H: CN(C(=O)C1C[CH]S1)c1ccc2cnccc2c1 + hydrogen atom ([H]) | 394.5
- C-H: CN(C(=O)C1[CH]CS1)c1ccc2cnccc2c1 + hydrogen atom ([H]) | 420.1
- C-N: C[N]C(=O)C1CCS1 + [c]1ccc2cnccc2c1 | 432.7
- C-H: CN(C(=O)C1CCS1)c1ccc2[c]nccc2c1 + hydrogen atom ([H]) | 441.7
- C-H: CN(C(=O)C1CCS1)c1ccc2cn[c]cc2c1 + hydrogen atom ([H]) | 455.8
- C-H: CN(C(=O)C1CCS1)c1c[c]c2cnccc2c1 + hydrogen atom ([H]) | 474.6
- C-H: CN(C(=O)C1CCS1)c1[c]cc2cnccc2c1 + hydrogen atom ([H]) | 475.5
- C-H: CN(C(=O)C1CCS1)c1ccc2cnc[c]c2c1 + hydrogen atom ([H]) | 475.5
- C-H: CN(C(=O)C1CCS1)c1[c]c2ccncc2cc1 + hydrogen atom ([H]) | 479.1

**Nc1ncccc1Cl**

- C-Cl: Nc1[c]cccn1 + chlorine atom ([Cl]) | 408.0
- N-H: [NH]c1ncccc1Cl + hydrogen atom ([H]) | 408.0
- C-N: amino radical ([NH2]) + Clc1[c]nccc1 | 450.0
- C-H: Nc1n[c]ccc1Cl + hydrogen atom ([H]) | 452.5
- C-H: Nc1ncc[c]c1Cl + hydrogen atom ([H]) | 476.1
- C-H: Nc1nc[c]cc1Cl + hydrogen atom ([H]) | 479.2

**Nc1cnc(C(F)(F)F)nc1**

- N-H: [NH]c1cnc(C(F)(F)F)nc1 + hydrogen atom ([H]) | 394.0
- C-C: Nc1cn[c]nc1 + F[C](F)F | 441.0
- C-H: Nc1[c]nc(C(F)(F)F)nc1 + hydrogen atom ([H]) | 446.7
- C-N: amino radical ([NH2]) + FC(F)(F)c1nc[c]cn1 | 447.4
- C-F: Nc1cnc([C](F)F)nc1 + fluorine atom ([F]) | 495.0

**NCC(n1nc(OCF)nc1S(=O)(=O)c1nnon1)S(N)(=O)=O**

- C-S: NC[CH]n1nc(OCF)nc1S(=O)(=O)c1nnon1 + N[S](=O)=O | 275.1
- C-O: NCC(n1nc([O])nc1S(=O)(=O)c1nnon1)S(N)(=O)=O + [CH2]F | 327.0
- N-S: NCC(n1nc(OCF)nc1S(=O)(=O)c1nnon1)[S](=O)=O + amino radical ([NH2]) | 331.2
- C-S: NCC(n1nc(OCF)nc1[S](=O)=O)S(N)(=O)=O + [c]1nnon1 | 337.9
- C-S: NCC(n1[c]nc(OCF)n1)S(N)(=O)=O + O=[S](=O)c1nnon1 | 349.1
- C-C: [CH2]N + NS(=O)(=O)[CH]n1nc(OCF)nc1S(=O)(=O)c1nnon1 | 351.5
- C-N: amino radical ([NH2]) + [CH2]C(n1nc(OCF)nc1S(=O)(=O)c1nnon1)S(N)(=O)=O | 363.7
- C-N: NC[CH]S(N)(=O)=O + O=S(=O)(C1=NC(OCF)=N[N]1)c1nnon1 | 376.9
- C-H: N[CH]C(n1nc(OCF)nc1S(=O)(=O)c1nnon1)S(N)(=O)=O + hydrogen atom ([H]) | 384.5
- C-H: NC[C](n1nc(OCF)nc1S(=O)(=O)c1nnon1)S(N)(=O)=O + hydrogen atom ([H]) | 423.8
- N-H: [NH]CC(n1nc(OCF)nc1S(=O)(=O)c1nnon1)S(N)(=O)=O + hydrogen atom ([H]) | 427.4
- C-H: NCC(n1nc(O[CH]F)nc1S(=O)(=O)c1nnon1)S(N)(=O)=O + hydrogen atom ([H]) | 431.0
- C-O: NCC(n1n[c]nc1S(=O)(=O)c1nnon1)S(N)(=O)=O + [O]CF | 446.6
- N-H: [NH]S(=O)(=O)C(CN)n1nc(OCF)nc1S(=O)(=O)c1nnon1 + hydrogen atom ([H]) | 456.9
- C-F: [CH2]Oc1nc(S(=O)(=O)c2nnon2)n(C(CN)S(N)(=O)=O)n1 + fluorine atom ([F]) | 483.5

**CC#CC(C#N)Cc1ccncc1**

- C-C: CC#C[CH]C#N + [CH2]c1ccncc1 | 253.0
- C-H: CC#C[C](C#N)Cc1ccncc1 + hydrogen atom ([H]) | 341.0
- C-H: CC#CC(C#N)[CH]c1ccncc1 + hydrogen atom ([H]) | 383.9
- C-H: [CH2]C#CC(C#N)Cc1ccncc1 + hydrogen atom ([H]) | 384.4
- C-C: [CH2]C(C#N)C#CC + [c]1ccncc1 | 438.7
- C-C: CC#C[CH]Cc1ccncc1 + [C]#N | 439.6
- C-H: CC#CC(C#N)Cc1c[c]ncc1 + hydrogen atom ([H]) | 448.8
- C-H: CC#CC(C#N)Cc1[c]cncc1 + hydrogen atom ([H]) | 473.3
- C-C: [C]#CC + N#C[CH]Cc1ccncc1 | 475.5
- C-C: methyl radical ([CH3]) + [C]#CC(C#N)Cc1ccncc1 | 534.0